**Electron affinities of radicals, calculated (gas phase, 298.15 K, ±0.6 kcal/mol)**

radical: anion; electron affinity (kcal/mol)
- [CH2]C(=O)OC(C)CC=O: [CH2-]C(=O)OC(C)CC=O; 47.8
- [CH2]C(=O)OC(CC=O)CCc1ccccc1: [CH2-]C(=O)OC(CC=O)CCc1ccccc1; 49.5
- CC(=O)OC(C)[CH]C=O: CC(=O)OC(C)[CH-]C=O; 50.3
- [CH2]C(=O)OCC(CC=O)c1cccs1: [CH2-]C(=O)OCC(CC=O)c1cccs1; 50.4
- CC(=O)OCC([CH]C=O)c1cccs1: CC(=O)OCC([CH-]C=O)c1cccs1; 52.6
- CC(=O)OC([CH]C=O)CCc1ccccc1: CC(=O)OC([CH-]C=O)CCc1ccccc1; 53.6